**Conformers of CC(=O)OC[C@](N)(O)[C@H]1CO1, calculated (isolated molecules, atoms numbered as in the SMILES, hydrogens last, machine-learned potential, ±0.4 kJ/mol)**

conformer: shape | energy above the lowest (kJ/mol)
1: C1-C2-O4-C5 -179°; C2-O4-C5-C6 -93°; O4-C5-C6-N7 -54°; C5-C6-N7-H17 -64°; C5-C6-O8-H19 -159°; hydrogen bond O8-H···O11 2.11 Å | 0.0
2: C1-C2-O4-C5 -179°; C2-O4-C5-C6 176°; O4-C5-C6-N7 -67°; C5-C6-N7-H17 -67°; C5-C6-O8-H19 -164°; hydrogen bond O8-H···O11 2.18 Å | 0.8
3: C1-C2-O4-C5 175°; C2-O4-C5-C6 91°; O4-C5-C6-N7 62°; C5-C6-N7-H17 177°; C5-C6-O8-H19 -21°; hydrogen bond O8-H···O3 2.01 Å | 2.8
4: C1-C2-O4-C5 -175°; C2-O4-C5-C6 -79°; O4-C5-C6-N7 -156°; C5-C6-N7-H17 173°; C5-C6-O8-H19 -27°; hydrogen bond O8-H···O3 1.86 Å | 3.0
5: C1-C2-O4-C5 -179°; C2-O4-C5-C6 178°; O4-C5-C6-N7 50°; C5-C6-N7-H17 -42°; C5-C6-O8-H19 160° | 3.9